**Conformers (computed, isolated molecules, atoms numbered as in the SMILES, hydrogens last, machine-learned potential, ±0.1 kcal/mol)**

**CC(=O)Nc1c[nH]nc1O[C@H]1NCC[C@@]1(CO)[N+](=O)[O-]**

| conformer | shape | relative energy (kcal/mol) |
| --- | --- | --- |
| 1 | C1-C2-N4-C5 178°; C2-N4-C5-C6 -1°; N8-C9-O10-C11 -14°; C9-O10-C11-N12 73°; C14-C15-C16-O17 68° | 0.00 |
| 2 | C1-C2-N4-C5 178°; C2-N4-C5-C6 0°; N8-C9-O10-C11 -73°; C9-O10-C11-N12 88°; C14-C15-C16-O17 60°; hydrogen bond N4-H···O19 2.18 Å | 0.59 |
| 3 | C1-C2-N4-C5 177°; C2-N4-C5-C6 -1°; N8-C9-O10-C11 -72°; C9-O10-C11-N12 88°; C14-C15-C16-O17 62°; hydrogen bond N4-H···O19 2.19 Å | 0.62 |
| 4 | C1-C2-N4-C5 177°; C2-N4-C5-C6 -1°; N8-C9-O10-C11 -9°; C9-O10-C11-N12 161°; C14-C15-C16-O17 -168°; hydrogen bond O17-H···O20 2.09 Å | 2.57 |
| 5 | C1-C2-N4-C5 -176°; C2-N4-C5-C6 -9°; N8-C9-O10-C11 68°; C9-O10-C11-N12 -55°; C14-C15-C16-O17 -49°; hydrogen bond N4-H···O20 2.29 Å; hydrogen bond O17-H···N12 2.11 Å | 2.76 |

**C=C[C@H](O/C=C/Br)C(C)(C)C**

| conformer | shape | relative energy (kcal/mol) |
| --- | --- | --- |
| 1 | C1-C2-C3-O4 -138°; C2-C3-O4-C5 75°; C3-O4-C5-C6 -2°; C2-C3-C8-C9 57° | 0.00 |
| 2 | C1-C2-C3-O4 11°; C2-C3-O4-C5 80°; C3-O4-C5-C6 -8°; C2-C3-C8-C9 -56° | 0.18 |
| 3 | C1-C2-C3-O4 -123°; C2-C3-O4-C5 70°; C3-O4-C5-C6 171°; C2-C3-C8-C9 -61° | 0.71 |
| 4 | C1-C2-C3-O4 -104°; C2-C3-O4-C5 -47°; C3-O4-C5-C6 -158°; C2-C3-C8-C9 -60° | 4.30 |
| 5 | C1-C2-C3-O4 -17°; C2-C3-O4-C5 -63°; C3-O4-C5-C6 -158°; C2-C3-C8-C9 53° | 4.31 |

**C=C[C@H](O/C=C\Br)C(C)(C)C**

| conformer | shape | relative energy (kcal/mol) |
| --- | --- | --- |
| 1 | C1-C2-C3-O4 11°; C2-C3-O4-C5 76°; C3-O4-C5-C6 -169°; C2-C3-C8-C9 -174° | 0.00 |
| 2 | C1-C2-C3-O4 -124°; C2-C3-O4-C5 70°; C3-O4-C5-C6 -177°; C2-C3-C8-C9 -179° | 0.05 |
| 3 | C1-C2-C3-O4 -102°; C2-C3-O4-C5 -28°; C3-O4-C5-C6 -157°; C2-C3-C8-C9 66° | 3.64 |

**CC(=O)C/C=C/C(=O)CC1CC1**

| conformer | shape | relative energy (kcal/mol) |
| --- | --- | --- |
| 1 | C1-C2-C4-C5 173°; C2-C4-C5-C6 -124°; C5-C6-C7-O8 176°; C6-C7-C9-C10 -74°; C7-C9-C10-C11 -146° | 0.00 |
| 2 | C1-C2-C4-C5 169°; C2-C4-C5-C6 -129°; C5-C6-C7-O8 -179°; C6-C7-C9-C10 -175°; C7-C9-C10-C11 88° | 0.26 |
| 3 | C1-C2-C4-C5 -99°; C2-C4-C5-C6 119°; C5-C6-C7-O8 176°; C6-C7-C9-C10 -76°; C7-C9-C10-C11 -145° | 0.81 |
| 4 | C1-C2-C4-C5 -120°; C2-C4-C5-C6 123°; C5-C6-C7-O8 179°; C6-C7-C9-C10 -175°; C7-C9-C10-C11 88° | 0.85 |
| 5 | C1-C2-C4-C5 -71°; C2-C4-C5-C6 116°; C5-C6-C7-O8 3°; C6-C7-C9-C10 173°; C7-C9-C10-C11 -157° | 1.40 |

**OB(O)NNc1ccn[nH]1**

| conformer | shape | relative energy (kcal/mol) |
| --- | --- | --- |
| 1 | H11-O1-B2-O3 3°; O1-B2-O3-H12 -170°; O1-B2-N4-N5 -172°; B2-N4-N5-C6 -65°; N4-N5-C6-C7 143° | 0.00 |
| 2 | H11-O1-B2-O3 5°; O1-B2-O3-H12 -164°; O1-B2-N4-N5 -169°; B2-N4-N5-C6 -70°; N4-N5-C6-C7 -9° | 1.50 |
| 3 | H11-O1-B2-O3 1°; O1-B2-O3-H12 5°; O1-B2-N4-N5 177°; B2-N4-N5-C6 81°; N4-N5-C6-C7 -161° | 2.75 |
| 4 | H11-O1-B2-O3 -4°; O1-B2-O3-H12 -7°; O1-B2-N4-N5 178°; B2-N4-N5-C6 -79°; N4-N5-C6-C7 -13° | 3.90 |

**Cc1cn(C(C)C)nn1**

| conformer | shape | relative energy (kcal/mol) |
| --- | --- | --- |
| 1 | C3-N4-C5-C6 -62° | 0.00 |
| 2 | C3-N4-C5-C6 -119° | 0.08 |